Conformers (calculated, isolated molecules, atoms numbered as in the SMILES, hydrogens last, ±0.4 kJ/mol)

**CC(C)C(=O)C(=O)Br**

conformer,shape,ΔE (kJ/mol)
1,C1-C2-C4-O5 -107°; C2-C4-C6-O7 13°,0.00
2,C1-C2-C4-O5 -132°; C2-C4-C6-O7 30°,7.10

**CC(C)C(=O)C(=O)C(F)(F)F**

conformer,shape,ΔE (kJ/mol)
1,C1-C2-C4-O5 -106°; C2-C4-C6-O7 12°; C4-C6-C8-F9 -65°,0.00
2,C1-C2-C4-O5 127°; C2-C4-C6-O7 -14°; C4-C6-C8-F9 -53°,7.27

**CC(C)C(=O)C(=O)CO**

conformer,shape,ΔE (kJ/mol)
1,C1-C2-C4-O5 -18°; C2-C4-C6-O7 -9°; C4-C6-C8-O9 180°; C6-C8-O9-H19 -1°; hydrogen bond O9-H···O7 2.06 Å,0.00
2,C1-C2-C4-O5 110°; C2-C4-C6-O7 -23°; C4-C6-C8-O9 -43°; C6-C8-O9-H19 67°; hydrogen bond O9-H···O5 2.15 Å,7.23

**CC(C)C(=O)C(=O)O**

conformer,shape,ΔE (kJ/mol)
1,C1-C2-C4-O5 18°; C2-C4-C6-O7 3°; C4-C6-O8-H16 -1°; hydrogen bond O8-H···O5 2.00 Å,0.00
2,C1-C2-C4-O5 118°; C2-C4-C6-O7 0°; C4-C6-O8-H16 0°; hydrogen bond O8-H···O5 1.97 Å,5.39
3,C1-C2-C4-O5 108°; C2-C4-C6-O7 -13°; C4-C6-O8-H16 179°,12.29